# Computed vibrations (isolated molecules, harmonic)

## CC(=O)CCc1ccc([N+](=O)[O-])cc1, C10H11NO3

Frequencies (harmonic, cm-1): 26, 36, 54, 74, 98, 128, 166, 211, 255, 307, 358, 380, 419, 420, 470, 524, 529, 603, 624, 641, 707, 759, 766, 781, 849, 855, 871, 895, 943, 980, 986, 1001, 1033, 1037, 1073, 1122, 1134, 1182, 1198, 1208, 1237, 1245, 1335, 1347, 1371, 1384, 1387, 1405, 1450, 1458, 1474, 1486, 1490, 1535, 1584, 1649, 1654, 1775, 3026, 3042, 3060, 3072, 3113, 3117, 3165, 3177, 3207, 3234, 3234
Zero-point energy: 123.5 kcal/mol
Entropy at 298.15 K (vibrations below 60 cm^-1 counted as 60): 481.7 J/(mol K)
Rotational constants (GHz): 1.539, 0.324, 0.305

## CC(=O)NCCC1CC1, C7H13NO

Frequencies (harmonic, cm-1): 44, 50, 56, 82, 117, 188, 283, 316, 388, 398, 415, 489, 624, 656, 760, 788, 825, 841, 897, 929, 976, 1008, 1039, 1057, 1061, 1076, 1090, 1122, 1139, 1195, 1204, 1227, 1265, 1289, 1312, 1349, 1402, 1408, 1434, 1474, 1480, 1480, 1495, 1498, 1520, 1556, 1744, 3029, 3057, 3060, 3080, 3120, 3142, 3142, 3146, 3147, 3150, 3229, 3242, 3668
Zero-point energy: 121.9 kcal/mol
Entropy at 298.15 K (vibrations below 60 cm^-1 counted as 60): 426.2 J/(mol K)
Rotational constants (GHz): 4.170, 0.706, 0.664

## CC(=O)NCCCO, C5H11NO2

Frequencies (harmonic, cm-1): 25, 62, 72, 118, 157, 234, 273, 328, 351, 441, 495, 536, 620, 660, 837, 871, 916, 982, 1001, 1023, 1060, 1112, 1139, 1157, 1215, 1246, 1282, 1309, 1324, 1383, 1402, 1417, 1459, 1474, 1481, 1495, 1517, 1530, 1565, 1741, 3012, 3013, 3045, 3056, 3061, 3099, 3118, 3137, 3150, 3643, 3862
Zero-point energy: 103.7 kcal/mol
Entropy at 298.15 K (vibrations below 60 cm^-1 counted as 60): 408.8 J/(mol K)
Rotational constants (GHz): 3.952, 1.070, 0.878

## CC(=O)NCCN(C)C, C6H14N2O

Frequencies (harmonic, cm-1): 27, 47, 69, 85, 135, 214, 242, 258, 306, 332, 397, 432, 434, 520, 553, 628, 656, 797, 885, 965, 1006, 1012, 1061, 1070, 1086, 1093, 1125, 1157, 1197, 1217, 1257, 1292, 1312, 1322, 1384, 1405, 1421, 1445, 1472, 1482, 1492, 1494, 1495, 1507, 1509, 1519, 1533, 1545, 1741, 2948, 2949, 2954, 3037, 3058, 3075, 3080, 3088, 3106, 3128, 3134, 3144, 3147, 3621
Zero-point energy: 128.8 kcal/mol
Entropy at 298.15 K (vibrations below 60 cm^-1 counted as 60): 435.0 J/(mol K)
Rotational constants (GHz): 3.370, 0.732, 0.690

## CC(=O)NCCOC(C)=O, C6H11NO3

Frequencies (harmonic, cm-1): 21, 53, 57, 75, 104, 112, 169, 190, 251, 342, 403, 424, 500, 514, 613, 629, 643, 650, 832, 888, 942, 988, 1019, 1025, 1062, 1075, 1092, 1143, 1182, 1271, 1282, 1292, 1340, 1394, 1406, 1416, 1433, 1480, 1482, 1488, 1494, 1497, 1515, 1562, 1741, 1784, 3042, 3058, 3068, 3079, 3091, 3145, 3145, 3145, 3149, 3185, 3614
Zero-point energy: 109.5 kcal/mol
Entropy at 298.15 K (vibrations below 60 cm^-1 counted as 60): 454.3 J/(mol K)
Rotational constants (GHz): 2.325, 0.720, 0.615

## CC(=O)NCCON=O, C4H8N2O3

Frequencies (harmonic, cm-1): 30, 51, 64, 86, 119, 188, 260, 317, 387, 410, 424, 494, 589, 619, 665, 803, 855, 918, 974, 1010, 1061, 1084, 1137, 1158, 1275, 1290, 1322, 1396, 1407, 1412, 1470, 1480, 1495, 1495, 1552, 1701, 1748, 3058, 3073, 3076, 3129, 3139, 3141, 3156, 3667
Zero-point energy: 83.2 kcal/mol
Entropy at 298.15 K (vibrations below 60 cm^-1 counted as 60): 423.3 J/(mol K)
Rotational constants (GHz): 2.421, 1.058, 0.856